Calculated reaction enthalpies from bond strengths (isolated molecules, 298.15 K, bond dissociation enthalpies in kJ/mol, machine-learned potential, ±3 kJ/mol)

C#Cc1cccc(NC(=O)CNC(C)=O)c1 + methane (C) -> C#Cc1cccc(C)c1 + CC(=O)NCC(N)=O
Broken: C-N in C#Cc1cccc(NC(=O)CNC(C)=O)c1 473, C-H in methane (C) 438
Formed: C-C in C#Cc1cccc(C)c1 433, N-H in CC(=O)NCC(N)=O 476
ΔH = 911 - 909 = 2 kJ/mol